**Computed tautomeric equilibria (gas phase, 298.15 K, ±0.6 kcal/mol)**

| tautomer A | tautomer B | ΔH (A to B) (kcal/mol) | ΔG (A to B) (kcal/mol) | B at equilibrium (%) |
| --- | --- | --- | --- | --- |
| O=C1CC(c2ccccc2)C(=O)O1 | Oc1cc(-c2ccccc2)c(O)o1 | 31.9 | 30.6 | <1 |
| O=C1CC(c2ccccc2)C(=O)O1 | O=C1CC(c2ccccc2)=C(O)O1 | 15.2 | 15.1 | <1 |
| O=C1CC(c2ccccc2)C(=O)O1 | O=C1OC(O)=CC1c1ccccc1 | 20.4 | 20.0 | <1 |